Geometry (calculated, gas phase, Å, at the energy minimum)

Fc1ccc([C@@H]2C=C[C@@H](C(F)(F)F)C=C2)cc1, C13H10F4

27
Fc1ccc([C@@H]2C=C[C@@H](C(F)(F)F)C=C2)cc1 C13H10F4
C 0.1971 -1.3581 2.4711
F -2.2271 2.3949 -3.5267
C 2.3889 -0.7718 3.1951
C 2.5956 -0.0105 2.0573
H -1.5458 2.6246 -1.0287
H -1.5380 1.4042 1.0403
H 3.5359 0.5021 1.9192
H 0.0640 1.6292 -2.7253
C 1.2080 -1.4497 3.4243
F -1.4286 0.6745 -4.5482
H 0.0717 -0.8864 -3.0934
C -0.2786 -0.4054 -2.1899
C 1.5752 0.0674 1.1197
C -1.2020 0.9177 0.1330
C -0.7446 1.0148 -2.3145
C -0.7335 -0.5016 0.2728
H 1.0892 -2.0325 4.3254
F -2.9313 0.4220 -3.0261
H -0.7352 -1.8828 2.6350
H 1.7163 0.6570 0.2232
C -0.2802 -1.0742 -1.0387
C -1.8452 1.1219 -3.3559
H -1.5713 -1.1050 0.6387
H 0.0816 -2.0949 -1.0176
F 3.3727 -0.8529 4.1064
C -1.2021 1.5989 -1.0109
C 0.3671 -0.6033 1.3145

Rotational constants (GHz): 1.620, 0.180, 0.178

NS(=O)(=O)[C@]1(C(F)F)CSCCc2c[nH]nc21, C8H11F2N3O2S2

28
NS(=O)(=O)[C@]1(C(F)F)CSCCc2c[nH]nc21 C8H11F2N3O2S2
H 2.2877 0.6347 -1.3831
S 2.7454 -0.5221 0.5578
H 1.0120 -2.7013 -0.1309
H -2.1833 1.7754 -1.4682
H 1.6487 2.3477 0.4338
C 0.5987 -2.3085 0.7999
F -0.2675 2.8483 0.6345
H -2.3144 -2.7425 1.2078
H -3.6961 -0.7260 0.5260
O -0.2763 0.4984 -2.9103
F 0.6879 1.3509 1.8697
C 1.6453 -0.0011 -0.7725
C -0.7283 -0.1371 0.0416
C 0.6867 1.8771 0.6231
H 2.3767 -2.3031 2.0217
N -2.0035 0.2548 0.0057
O 0.9487 2.5607 -2.2358
C 0.3684 0.7870 -0.4097
N -1.4711 2.3806 -1.8667
H 0.2761 -3.1725 1.3832
H -1.3487 3.2167 -1.3124
C -1.9096 -1.8293 0.8078
H 1.3542 -0.8492 -1.3867
C -0.6094 -1.4592 0.5424
C 1.6892 -1.5829 1.5804
N -2.6969 -0.7886 0.4708
H 1.2482 -0.9911 2.3800
S -0.0687 1.5826 -2.0101

Rotational constants (GHz): 0.539, 0.405, 0.330

CC(=O)CCOC(=O)OCC(N)=O, C7H11NO5

24
CC(=O)CCOC(=O)OCC(N)=O C7H11NO5
C -0.0553 -1.0939 -2.1447
O -0.7733 -1.1504 0.4294
H -3.4628 1.1233 1.4548
O -1.0629 -0.2256 -1.6145
H 1.8768 -1.9940 0.0788
C 1.7289 -0.0306 -0.7290
O -2.0858 0.6532 0.0604
C -1.5809 1.4043 2.3834
H -0.0399 -2.0202 -1.5756
C 2.4596 -1.0733 0.0639
H 0.1565 2.4016 2.5215
H -0.1385 1.7861 0.9432
C -2.4896 0.6437 1.4342
N -0.4790 1.9810 1.8681
H 3.4153 -1.2906 -0.4147
H 1.2293 0.5231 -2.7159
H -2.5731 -0.3764 1.7978
H 2.6219 -0.7263 1.0789
O -1.9133 1.4787 3.5515
C -1.2596 -0.3249 -0.2991
C 1.2985 -0.3944 -2.1350
O 1.4624 1.0644 -0.2760
H -0.3631 -1.2962 -3.1659
H 2.0278 -1.0625 -2.5956

Rotational constants (GHz): 1.344, 0.541, 0.451